Heats of reaction, computed (gas phase, 298.15 K, ±2 to 5 kJ/mol):

| reaction | type | ΔH (kJ/mol) | Gibbs energy of reaction (kJ/mol) | log10 K |
| --- | --- | --- | --- | --- |
| COC(=O)C1CCC(=O)C(C2CC2)C1 + hydrogen cyanide (C#N) = COC(=O)C1CCC(O)(C#N)C(C2CC2)C1 | addition of hydrogen cyanide to the carbonyl group | -55.3 | -6.0 | 1.1 |
| COC(=O)C1CCC(=O)C(C2CC2)C1 + hydroxylamine (NO) = COC(=O)C1CCC(=NO)C(C2CC2)C1 + water (O) | oxime formation | -45.9 | -38.1 | 6.7 |
| COC(=O)C1CCC(=O)C(C2CC2)C1 + chlorine (ClCl) = COC(=O)C1CCC(=O)C(C2CC2Cl)C1 + hydrogen chloride (Cl) | chlorination of a saturated carbon | -117.5 | -115.1 | 20.2 |
| COC(=O)C1CCC(=O)C(C2CC2)C1 + methane (C) = CC1CCC(=O)C(C2CC2)C1 + methyl formate (COC=O) | exchange of groups with methane | 34.3 | 25.9 | -4.5 |
| COC(=O)C1CCC(=O)C(C2CC2)C1 + hydrogen ([H][H]) = COC(=O)C1CCC(O)C(C2CC2)C1 | hydrogenation of the C=O bond | -65.9 | -27.8 | 4.9 |
| COC(=O)C1CCC(=O)C(C2CC2)C1 + chlorine (ClCl) = O=C(OCCl)C1CCC(=O)C(C2CC2)C1 + hydrogen chloride (Cl) | chlorination of a saturated carbon | -118.3 | -114.4 | 20.0 |
| COC(=O)C1CCC(=O)C(C2CC2)C1 + water (O) = COC(=O)C1CCC(O)(O)C(C2CC2)C1 | hydration of the carbonyl group | -34.9 | 16.6 | -2.9 |
| COC(=O)C1CCC(=O)C(C2CC2)C1 + hydrogen ([H][H]) = COC(=O)C1CCC(=O)C(C(C)C)C1 | opening of the three-membered ring with hydrogen | -155.4 | -119.0 | 20.9 |
| FC(F)(F)C=CBr + hydrogen bromide (Br) = FC(F)(F)CC(Br)Br | addition of hydrogen bromide to the C=C bond | -63.8 | -16.9 | 3.0 |
| FC(F)(F)C=CBr + hydrogen bromide (Br) = FC(F)(F)C(Br)CBr | addition of hydrogen bromide to the C=C bond | -65.2 | -18.9 | 3.3 |
| FC(F)(F)C=CBr + hydrogen chloride (Cl) = FC(F)(F)C=CCl + hydrogen bromide (Br) | exchange of bromine for chlorine | 4.2 | 4.1 | -0.7 |
| FC(F)(F)C=CBr + hydrogen chloride (Cl) = FC(F)(F)C(Cl)CBr | addition of hydrogen chloride to the C=C bond | -57.6 | -11.5 | 2.0 |
| FC(F)(F)C=CBr + hydrogen chloride (Cl) = FC(F)(F)CC(Cl)Br | addition of hydrogen chloride to the C=C bond | -58.2 | -11.7 | 2.0 |
| FC(F)(F)C=CBr + methane (C) = C=CBr + CC(F)(F)F | exchange of groups with methane | -7.4 | -11.6 | 2.0 |
| FC(F)(F)C=CBr + hydrogen ([H][H]) = FC(F)(F)CCBr | hydrogenation of the C=C bond | -144.3 | -108.0 | 18.9 |
| FC(F)(F)C=CBr + bromine (BrBr) = FC(F)(F)C(Br)C(Br)Br | addition of bromine to the C=C bond | -81.2 | -30.8 | 5.4 |
| CC(=O)OC#[N+][O-] + methane (C) = ethane (CC) + O=COC#[N+][O-] | exchange of groups with methane | 47.5 | 46.7 | -8.2 |
| CC(=O)OC#[N+][O-] + chlorine (ClCl) = O=C(CCl)OC#[N+][O-] + hydrogen chloride (Cl) | chlorination of a saturated carbon | -87.7 | -84.2 | 14.8 |
| CC(=O)OC#[N+][O-] + water (O) = acetic acid (CC(=O)O) + [O-][N+]#CO | hydrolysis of the C(=O)-O bond | -14.7 | -17.9 | 3.1 |
| O=[N+]([O-])c1cccc(S(=O)(=O)NCC(F)(F)F)c1 + chlorine (ClCl) = O=[N+]([O-])c1cccc(S(=O)(=O)NCC(F)(F)F)c1Cl + hydrogen chloride (Cl) | chlorination of the aromatic ring | -84.1 | -79.9 | 14.0 |
| O=[N+]([O-])c1cccc(S(=O)(=O)NCC(F)(F)F)c1 + methane (C) = CCNS(=O)(=O)c1cccc([N+](=O)[O-])c1 + fluoroform (FC(F)F) | exchange of groups with methane | 23.1 | 13.3 | -2.3 |
| O=[N+]([O-])c1cccc(S(=O)(=O)NCC(F)(F)F)c1 + nitric acid (O[N+](=O)[O-]) = O=[N+]([O-])c1cc([N+](=O)[O-])cc(S(=O)(=O)NCC(F)(F)F)c1 + water (O) | nitration of the aromatic ring with nitric acid | -107.4 | -100.5 | 17.6 |
| O=[N+]([O-])c1cccc(S(=O)(=O)NCC(F)(F)F)c1 + nitric acid (O[N+](=O)[O-]) = O=[N+]([O-])c1cccc(S(=O)(=O)NCC(F)(F)F)c1[N+](=O)[O-] + water (O) | nitration of the aromatic ring with nitric acid | -70.6 | -60.8 | 10.6 |
| O=[N+]([O-])c1cccc(S(=O)(=O)NCC(F)(F)F)c1 + chlorine (ClCl) = O=[N+]([O-])c1cccc(S(=O)(=O)NC(Cl)C(F)(F)F)c1 + hydrogen chloride (Cl) | chlorination of a saturated carbon | -108.9 | -104.2 | 18.3 |
| O=[N+]([O-])c1cccc(S(=O)(=O)NCC(F)(F)F)c1 + methane (C) = CC(F)(F)F + CNS(=O)(=O)c1cccc([N+](=O)[O-])c1 | exchange of groups with methane | -0.6 | -11.0 | 1.9 |
| O=[N+]([O-])c1cccc(S(=O)(=O)NCC(F)(F)F)c1 + 3 hydrogen ([H][H]) = Nc1cccc(S(=O)(=O)NCC(F)(F)F)c1 + 2 water (O) | reduction of the nitro group with hydrogen | -469.5 | -456.4 | 80.0 |
| O=[N+]([O-])c1cccc(S(=O)(=O)NCC(F)(F)F)c1 + chlorine (ClCl) = O=[N+]([O-])c1ccc(Cl)c(S(=O)(=O)NCC(F)(F)F)c1 + hydrogen chloride (Cl) | chlorination of the aromatic ring | -110.6 | -106.0 | 18.6 |
| COc1ccncc1C(C)(C)C + chlorine (ClCl) = COc1c(Cl)cncc1C(C)(C)C + hydrogen chloride (Cl) | chlorination of the aromatic ring | -99.7 | -98.7 | 17.3 |
| COc1ccncc1C(C)(C)C + chlorine (ClCl) = COc1ccnc(Cl)c1C(C)(C)C + hydrogen chloride (Cl) | chlorination of the aromatic ring | -89.1 | -86.2 | 15.1 |
| COc1ccncc1C(C)(C)C + nitric acid (O[N+](=O)[O-]) = COc1ccnc([N+](=O)[O-])c1C(C)(C)C + water (O) | nitration of the aromatic ring with nitric acid | -93.3 | -86.7 | 15.2 |
| COc1ccncc1C(C)(C)C + chlorine (ClCl) = COc1ccncc1C(C)(C)CCl + hydrogen chloride (Cl) | chlorination of a saturated carbon | -121.7 | -118.9 | 20.8 |
| COc1ccncc1C(C)(C)C + nitric acid (O[N+](=O)[O-]) = COc1c([N+](=O)[O-])cncc1C(C)(C)C + water (O) | nitration of the aromatic ring with nitric acid | -90.2 | -84.6 | 14.8 |
| COc1ccncc1C(C)(C)C + methane (C) = ethane (CC) + COc1ccncc1C(C)C | exchange of groups with methane | 10.4 | 3.6 | -0.6 |
| COc1ccncc1C(C)(C)C + chlorine (ClCl) = CC(C)(C)c1cnccc1OCCl + hydrogen chloride (Cl) | chlorination of a saturated carbon | -122.9 | -119.7 | 21.0 |
| O=C(CS)c1cccc(CO)c1 + methanol (CO) = COC(O)(CS)c1cccc(CO)c1 | addition of methanol to the carbonyl group | -48.8 | 8.3 | -1.5 |
| O=C(CS)c1cccc(CO)c1 + chlorine (ClCl) = O=C(CS)c1cccc(CO)c1Cl + hydrogen chloride (Cl) | chlorination of the aromatic ring | -105.0 | -100.6 | 17.6 |
| O=C(CS)c1cccc(CO)c1 + methane (C) = CC(=O)c1cccc(CO)c1 + methanethiol (CS) | exchange of groups with methane | 7.2 | -2.5 | 0.4 |
| O=C(CS)c1cccc(CO)c1 + methane (C) = Cc1cccc(CO)c1 + O=CCS | exchange of groups with methane | 40.7 | 26.7 | -4.7 |
| O=C(CS)c1cccc(CO)c1 + chlorine (ClCl) = O=C(CS)c1cccc(C(O)Cl)c1 + hydrogen chloride (Cl) | chlorination of a saturated carbon | -137.5 | -133.6 | 23.4 |
| O=C(CS)c1cccc(CO)c1 + nitric acid (O[N+](=O)[O-]) = O=C(CS)c1cccc(CO)c1[N+](=O)[O-] + water (O) | nitration of the aromatic ring with nitric acid | -100.9 | -91.0 | 15.9 |
| O=C(CS)c1cccc(CO)c1 + hydroxylamine (NO) = OCc1cccc(C(CS)=NO)c1 + water (O) | oxime formation | -36.7 | -29.9 | 5.2 |
| O=C(CS)c1cccc(CO)c1 + hydrogen ([H][H]) = OCc1cccc(C(O)CS)c1 | hydrogenation of the C=O bond | -64.0 | -25.0 | 4.4 |
| CCc1ccc(CN)cn1 + chlorine (ClCl) = CCc1ncc(CN)cc1Cl + hydrogen chloride (Cl) | chlorination of the aromatic ring | -121.9 | -118.6 | 20.8 |
| CCc1ccc(CN)cn1 + chlorine (ClCl) = NCc1ccc(CCCl)nc1 + hydrogen chloride (Cl) | chlorination of a saturated carbon | -122.6 | -119.1 | 20.9 |
| CCc1ccc(CN)cn1 + chlorine (ClCl) = CCc1ccc(CN)c(Cl)n1 + hydrogen chloride (Cl) | chlorination of the aromatic ring | -133.7 | -129.6 | 22.7 |
| CCc1ccc(CN)cn1 + nitric acid (O[N+](=O)[O-]) = CCc1ncc(CN)cc1[N+](=O)[O-] + water (O) | nitration of the aromatic ring with nitric acid | -113.4 | -105.7 | 18.5 |
| CCc1ccc(CN)cn1 + nitric acid (O[N+](=O)[O-]) = CCc1ccc(CN)c([N+](=O)[O-])n1 + water (O) | nitration of the aromatic ring with nitric acid | -120.8 | -113.3 | 19.8 |
| CCc1ccc(CN)cn1 + chlorine (ClCl) = CC(Cl)c1ccc(CN)cn1 + hydrogen chloride (Cl) | chlorination of a saturated carbon | -126.1 | -122.3 | 21.4 |
| CSC(C=O)NC(=O)c1ccccc1 + chlorine (ClCl) = O=CC(NC(=O)c1ccccc1)SCCl + hydrogen chloride (Cl) | chlorination of a saturated carbon | -109.2 | -103.9 | 18.2 |
| CSC(C=O)NC(=O)c1ccccc1 + chlorine (ClCl) = CSC(Cl)(C=O)NC(=O)c1ccccc1 + hydrogen chloride (Cl) | chlorination of a saturated carbon | -105.3 | -101.1 | 17.7 |
| CSC(C=O)NC(=O)c1ccccc1 + hydroxylamine (NO) = CSC(C=NO)NC(=O)c1ccccc1 + water (O) | oxime formation | -48.6 | -42.9 | 7.5 |
| CSC(C=O)NC(=O)c1ccccc1 + methylamine (CN) = CN=CC(NC(=O)c1ccccc1)SC + water (O) | imine formation with methylamine | -24.5 | -18.4 | 3.2 |
| CSC(C=O)NC(=O)c1ccccc1 + chlorine (ClCl) = CSC(C=O)NC(=O)c1cccc(Cl)c1 + hydrogen chloride (Cl) | chlorination of the aromatic ring | -120.7 | -117.8 | 20.6 |
| CSC(C=O)NC(=O)c1ccccc1 + methanol (CO) = COC(O)C(NC(=O)c1ccccc1)SC | addition of methanol to the carbonyl group | -48.4 | 9.1 | -1.6 |
| CSC(C=O)NC(=O)c1ccccc1 + water (O) = CSC(NC(=O)c1ccccc1)C(O)O | hydration of the carbonyl group | -30.2 | 18.7 | -3.3 |
| CSC(C=O)NC(=O)c1ccccc1 + hydrogen peroxide (OO) = CS(=O)C(C=O)NC(=O)c1ccccc1 + water (O) | oxidation of the sulfur atom with hydrogen peroxide | -211.1 | -203.0 | 35.6 |